## Calculated effects of one substituent (isolated molecules, 298.15 K, machine-learned potential, ±2 kJ/mol)

### Bond dissociation enthalpy

substituent,molecule,product,bond dissociation enthalpy (kJ/mol)
aminomethyl,NCCCc1cccc(O)c1,NC[CH]Cc1cccc(O)c1 + [H],416
fluoro,Oc1cccc(CCF)c1,Oc1cccc(C[CH]F)c1 + [H],418
formyl,O=CCCc1cccc(O)c1,O=C[CH]Cc1cccc(O)c1 + [H],378
nitro,O=[N+]([O-])CCc1cccc(O)c1,O=[N+]([O-])[CH]Cc1cccc(O)c1 + [H],405
acetamido,CC(=O)NCCc1cccc(O)c1,CC(=O)N[CH]Cc1cccc(O)c1 + [H],391
ethyl,CCCCc1cccc(O)c1,CC[CH]Cc1cccc(O)c1 + [H],415
bromo,Oc1cccc(CCBr)c1,Oc1cccc(C[CH]Br)c1 + [H],415
acetyl,CC(=O)CCc1cccc(O)c1,CC(=O)[CH]Cc1cccc(O)c1 + [H],384

substituent,molecule,product,bond dissociation enthalpy (kJ/mol)
tert-butyl,CC(C)(C)COC(=O)c1cccc(CN)c1,CC(C)(C)CO[C]=O + NCc1c[c]ccc1,451
ethyl,CCCOC(=O)c1cccc(CN)c1,CCCO[C]=O + NCc1c[c]ccc1,450
hydroxy,NCc1cccc(C(=O)OCO)c1,NCc1c[c]ccc1 + O=[C]OCO,456
phenyl,NCc1cccc(C(=O)OCc2ccccc2)c1,NCc1c[c]ccc1 + O=[C]OCc1ccccc1,450
methylthio,CSCOC(=O)c1cccc(CN)c1,CSCO[C]=O + NCc1c[c]ccc1,451
carboxy,NCc1cccc(C(=O)OCC(=O)O)c1,NCc1c[c]ccc1 + O=[C]OCC(=O)O,458
methylsulfonyl,CS(=O)(=O)COC(=O)c1cccc(CN)c1,CS(=O)(=O)CO[C]=O + NCc1c[c]ccc1,460
cyclopropyl,NCc1cccc(C(=O)OCC2CC2)c1,NCc1c[c]ccc1 + O=[C]OCC1CC1,449

### Deprotonation enthalpy

substituent,molecule,product,deprotonation enthalpy (kJ/mol)
chloro,CC(C)(C)NC(=O)NCl,CC(C)(C)[N-]C(=O)NCl,1468
hydroxymethyl,CC(C)(C)NC(=O)NCO,CC(C)(C)[N-]C(=O)NCO,1478
methylsulfinyl,CS(=O)NC(=O)NC(C)(C)C,CS(=O)NC(=O)[N-]C(C)(C)C,1450
4-pyridyl,CC(C)(C)NC(=O)Nc1ccncc1,CC(C)(C)[N-]C(=O)Nc1ccncc1,1438
H,CC(C)(C)NC(N)=O,CC(C)(C)[N-]C(N)=O,1505
isopropyl,CC(C)NC(=O)NC(C)(C)C,CC(C)NC(=O)[N-]C(C)(C)C,1501